## Computed tautomers (gas phase, 298.15 K, ±1.4 to 3 kJ/mol)

tautomer A: tautomer B; ΔH (A to B) (kJ/mol); ΔG (A to B) (kJ/mol); B at equilibrium (%)
- CSc1cccc(NC(O)=CC(F)(F)F)c1: CSc1cccc(NC(=O)CC(F)(F)F)c1; -84.9; -84.9; >99
- CSc1cccc(N=C(O)CC(F)(F)F)c1: CSc1cccc(NC(=O)CC(F)(F)F)c1; -48.4; -49.3; >99
- CC=C(O)NC1CCCSC1: CCC(=O)NC1CCCSC1; -105.0; -109.0; >99
- CCC(O)=NC1CCCSC1: CCC(=O)NC1CCCSC1; -53.3; -55.8; >99
- [O-][N+](O)=C=CCCl: O=[N+]([O-])C=CCCl; -160.9; -157.1; >99
- C=CCNC(O)=C(C=C)Cc1ccccc1: C=CCNC(=O)C(C=C)Cc1ccccc1; -94.7; -96.3; >99
- C=CCN=C(O)C(C=C)Cc1ccccc1: C=CCNC(=O)C(C=C)Cc1ccccc1; -68.4; -70.3; >99
- Cc1ccc2ccc(C(=N)O)nc2c1: Cc1ccc2ccc(C(N)=O)nc2c1; -46.6; -49.1; >99
- C=CC(NC(=O)c1ccccc1)=C(N)O: C=CC(NC(=O)c1ccccc1)C(N)=O; -56.6; -59.3; >99
- C=CC(N=C(O)c1ccccc1)C(=N)O: C=CC(NC(=O)c1ccccc1)C(N)=O; -96.6; -100.3; >99
- C=CC(NC(=O)c1ccccc1)C(=N)O: C=CC(NC(=O)c1ccccc1)C(N)=O; -51.2; -52.5; >99
- C=CC(N=C(O)c1ccccc1)C(N)=O: C=CC(NC(=O)c1ccccc1)C(N)=O; -40.3; -43.0; >99